Computed heats of reaction (isolated molecules, 298.15 K, machine-learned potential, ±0.03 eV)

reaction,ΔH (eV),Gibbs energy of reaction (eV)
CC(C)(C)CNS(=O)(=O)CC(N)=O → CC(C)(C)CNS(=O)(=O)CC#N + O,0.981,0.469
CC(C)(C)CNS(=O)(=O)C(Cl)C#N + Cl → CC(C)(C)CNS(=O)(=O)CC#N + ClCl,0.904,0.870
CS(=O)(=O)c1cc(N)nc(Cl)c1 + Cl → CS(=O)(=O)c1ccnc(N)c1 + ClCl,1.307,1.283
CS(=O)(=O)c1ccnc(N)c1Cl + Cl → CS(=O)(=O)c1ccnc(N)c1 + ClCl,1.130,1.094
CC(C)(CCl)c1ncc(CN)cn1 + Cl → CC(C)(C)c1ncc(CN)cn1 + ClCl,1.285,1.251
CN + Cc1cnc(C(C)(C)C)nc1 → CC(C)(C)c1ncc(CN)cn1 + C,-0.164,-0.057
CC(=O)NCO + O=C(O)COC(F)(F)F → CC(=O)NCOC(=O)COC(F)(F)F + O,-0.135,-0.044
CC(=O)NC(Cl)OC(=O)COC(F)(F)F + Cl → CC(=O)NCOC(=O)COC(F)(F)F + ClCl,1.104,1.085
CC(=O)Oc1nc(CN)ccc1Cl + Cl → CC(=O)Oc1cccc(CN)n1 + ClCl,1.198,1.170
CC(=O)Oc1cccc(C(N)Cl)n1 + Cl → CC(=O)Oc1cccc(CN)n1 + ClCl,1.490,1.445
CCN + CN=CCC(N)=O → NCCN=CCC(N)=O + C,-0.274,-0.152
NC(=O)CC=NCC(N)Cl + Cl → NCCN=CCC(N)=O + ClCl,1.535,1.517
CSCOC(Br)Cc1ccc(F)cc1 → CSCOC=Cc1ccc(F)cc1 + Br,0.789,0.306
CSCOCCc1ccc(F)cc1 → CSCOC=Cc1ccc(F)cc1 + [H][H],1.056,0.690
C#CCC=COC + C=C(C)OC(F)(F)F → C#CCC=COCC(=C)OC(F)(F)F + C,-0.075,0.037
C#C + C=C(COC=CCC)OC(F)(F)F → C#CCC=COCC(=C)OC(F)(F)F + C,-0.279,-0.274
CC1(C=Cc2cccc(CC(=O)O)c2)CC=CCC1 → C=C(C)C=Cc1cccc(CC(=O)O)c1 + C=CC=C,1.495,0.828
C=C(C)C(Br)Cc1cccc(CC(=O)O)c1 → C=C(C)C=Cc1cccc(CC(=O)O)c1 + Br,0.468,-0.010
C=CCOC(=O)C(C)N → C#CCOC(=O)C(C)N + [H][H],1.872,1.486
C#CCO + CC(N)C(=O)O → C#CCOC(=O)C(C)N + O,-0.137,-0.071
O=C1CC(Br)(B(O)O)C(=O)O1 → O=C1C=C(B(O)O)C(=O)O1 + Br,0.380,-0.088
O=C1OC(=O)C(B(O)O)C1Br → O=C1C=C(B(O)O)C(=O)O1 + Br,0.354,-0.114
CC(C)c1ccccc1CCl + Cl → Cc1ccccc1C(C)C + ClCl,1.212,1.185
Cc1ccccc1C(C)(C)Cl + Cl → Cc1ccccc1C(C)C + ClCl,1.234,1.165